Distorted molecules: calculated positions (Å), relaxed positions (Å), forces (kcal/mol/Å, ±0.2) and work on the way back, half of force times distance (kcal/mol); atoms in the order of the SMILES, hydrogens last

NC/C=C(/O)CB(O)O

19
positions, relaxed positions, forces, work
N -1.366 -1.291 -1.007 -1.361 -1.297 -1.031 16.2 -19.8 -47.7 0.7
C -1.310 -1.415 0.430 -1.303 -1.413 0.445 0.7 14.8 22.3 0.2
C 0.118 -1.335 0.912 0.108 -1.333 0.933 -35.3 -0.3 -5.3 0.1
C 0.764 -0.186 1.024 0.781 -0.180 1.034 8.6 19.2 0.9 0.1
O 2.052 -0.224 1.421 2.092 -0.227 1.421 24.4 1.6 7.0 0.5
C 0.277 1.189 0.709 0.254 1.180 0.703 -12.7 -4.6 -4.3 0.2
B 0.620 1.589 -0.801 0.607 1.594 -0.793 3.3 3.2 23.3 0.1
O 1.481 2.615 -0.985 1.472 2.638 -0.971 6.0 8.0 33.8 0.3
O 0.127 0.968 -1.863 0.090 0.957 -1.862 -39.7 -46.6 -5.7 1.0
H -0.834 -2.067 -1.465 -0.825 -2.054 -1.440 -6.8 21.5 16.5 0.3
H -2.292 -1.426 -1.390 -2.315 -1.415 -1.353 -8.0 4.6 6.4 0.2
H -1.767 -2.325 0.782 -1.755 -2.344 0.794 -2.3 -11.3 3.9 0.1
H -1.928 -0.597 0.850 -1.904 -0.597 0.849 8.8 -6.5 -3.7 0.1
H 0.610 -2.240 1.164 0.634 -2.249 1.163 10.5 -13.6 2.9 0.2
H 2.418 0.667 1.400 2.451 0.663 1.407 -2.2 -5.5 0.3 0.0
H 0.642 1.911 1.449 0.654 1.907 1.412 1.8 -4.0 -4.9 0.1
H -0.805 1.168 0.804 -0.831 1.186 0.813 -5.4 4.2 -0.5 0.1
H 1.617 2.766 -1.895 1.626 2.798 -1.905 6.8 7.3 -35.5 0.3
H -0.501 0.181 -1.609 -0.476 0.188 -1.619 25.4 27.9 -9.6 0.5

Sum of the work: 5.1 kcal/mol. Energy above the relaxed shape: 5.1 kcal/mol

C=CO[C@H](/C=C/C(N)=O)COC

25
positions, relaxed positions, forces, work
C 0.656 -1.570 -2.580 0.638 -1.592 -2.592 -22.4 -13.7 -10.9 0.4
C 1.656 -1.186 -1.825 1.631 -1.153 -1.820 0.1 27.2 32.4 0.5
O 1.555 -0.675 -0.533 1.561 -0.701 -0.541 28.6 -8.3 -36.4 0.3
C 0.344 -0.830 0.092 0.322 -0.840 0.134 -46.5 -12.4 39.0 1.4
C -0.682 0.278 -0.196 -0.647 0.257 -0.170 18.2 -33.7 19.7 0.9
C -0.414 1.319 -0.948 -0.387 1.301 -0.954 29.9 11.7 -15.0 0.3
C -1.404 2.388 -1.140 -1.420 2.352 -1.164 -67.7 -15.3 13.5 0.7
N -1.036 3.356 -2.006 -1.029 3.359 -1.991 10.4 17.8 -9.3 0.0
O -2.565 2.328 -0.637 -2.522 2.323 -0.650 64.5 11.1 -24.1 1.5
C 0.684 -0.877 1.641 0.672 -0.862 1.615 -39.2 41.6 -40.8 1.1
O -0.513 -1.133 2.337 -0.509 -1.121 2.329 15.1 -1.8 15.3 0.0
C -0.268 -1.132 3.763 -0.286 -1.100 3.721 -56.2 58.9 -25.2 2.0
H -0.377 -1.589 -2.279 -0.395 -1.609 -2.280 -0.8 2.1 3.4 0.0
H 0.863 -1.941 -3.560 0.877 -1.937 -3.584 4.5 -2.1 -9.4 0.1
H 2.651 -1.111 -2.199 2.653 -1.117 -2.169 13.5 -1.8 1.8 0.0
H -0.129 -1.822 -0.162 -0.127 -1.807 -0.118 10.5 18.9 4.8 0.3
H -1.632 0.205 0.304 -1.615 0.195 0.313 -4.8 -1.9 2.6 0.0
H 0.581 1.358 -1.437 0.568 1.398 -1.454 -17.4 5.6 5.7 0.2
H -1.697 4.106 -2.181 -1.676 4.104 -2.175 9.1 -8.2 1.2 0.1
H -0.097 3.396 -2.414 -0.119 3.379 -2.407 -22.3 -1.1 10.8 0.3
H 1.394 -1.633 1.776 1.420 -1.643 1.793 27.8 -27.7 8.6 0.6
H 1.103 0.118 1.898 1.104 0.104 1.903 -1.8 -10.6 2.1 0.1
H 0.452 -1.833 4.019 0.453 -1.852 4.012 28.3 -35.1 13.3 0.3
H 0.100 -0.099 4.053 0.064 -0.116 4.047 -11.4 -25.3 -1.8 0.4
H -1.287 -1.336 4.191 -1.233 -1.322 4.204 30.0 3.9 -1.2 0.8

Sum of the work: 12.3 kcal/mol. Energy above the relaxed shape: 12.5 kcal/mol